Geometry, computed (gas phase, Å, at the energy minimum)

CC(=O)N[C@@H]1CCC[C@@H]1NC(C)=O, C9H16N2O2

29
CC(=O)N[C@@H]1CCC[C@@H]1NC(C)=O C9H16N2O2
H -1.6835 -2.9866 0.9557
H 2.9747 -1.8100 2.3731
C 0.0361 2.3383 0.4411
H 0.1343 3.3689 -1.4535
H -2.7568 -2.7213 -0.4115
H 0.6755 3.0645 0.9397
H 1.2271 -1.7578 2.6553
C -1.1073 1.5930 -1.5239
O -1.7933 -0.3786 0.7389
H -0.7412 2.0154 1.1355
C -1.3476 -1.1675 -0.0857
C 0.8157 1.1197 -0.0416
H 1.7850 1.4285 -0.4312
C -0.6131 2.8655 -0.8359
N -0.5062 -0.7953 -1.0776
H -0.0584 -1.5236 -1.6030
H 0.6686 0.4939 -2.1082
C -0.0048 0.5537 -1.2565
H -1.2927 1.7203 -2.5890
C 1.9155 -0.8726 0.7897
C 1.9982 -1.8917 1.8995
H -1.0899 -3.2425 -0.7009
O 2.5845 -0.9676 -0.2292
H -2.0287 1.2606 -1.0501
C -1.7277 -2.6280 -0.0692
N 1.0748 0.1700 1.0095
H 0.3550 0.0616 1.7047
H 1.9211 -2.8859 1.4667
H -1.4150 3.5749 -0.6422

Rotational constants (GHz): 1.002, 0.744, 0.541

CCCC(=S)CC#N, C6H9NS

17
CCCC(=S)CC#N C6H9NS
N 2.9700 -0.9098 -0.1144
H 0.8466 1.1094 0.2850
C -1.0106 0.3221 2.1495
H 0.3034 -1.7099 -1.5572
H -0.1975 -1.0941 0.7568
S -0.6278 1.1114 -2.8377
C -0.1313 0.8718 -0.1451
C 0.9254 -0.8324 -1.7495
H -0.7272 1.7821 -0.1575
H -1.7668 -0.4569 0.2866
C 0.0691 0.4095 -1.5561
H -1.6254 1.2219 2.1528
H 1.2638 -0.8894 -2.7806
H -0.0551 0.5658 2.6129
H -1.5043 -0.4251 2.7678
C -0.8063 -0.1885 0.7312
C 2.0741 -0.8878 -0.8445

Rotational constants (GHz): 1.685, 1.342, 0.811

CC(=O)N[C@H]1CCCC[C@H]1c1ccccc1, C14H19NO

35
CC(=O)N[C@H]1CCCC[C@H]1c1ccccc1 C14H19NO
C 1.1454 -0.0350 -0.3293
H 0.3594 4.5466 -0.3436
H -1.3041 -0.4765 0.0092
H -3.4300 -0.9093 0.7777
C 1.1085 -1.2735 -1.2248
C -0.3300 1.1549 -2.0428
C -0.6855 3.5385 -1.9279
H -1.5732 2.2574 -3.4003
O -1.3009 -0.1609 3.1183
H -3.5028 0.7136 1.4772
C -3.1963 -0.3159 1.6598
H 1.4066 2.4979 0.5242
C -0.9259 2.3149 -2.5362
C -1.7226 -0.3310 1.9872
H 1.5633 -1.0380 -2.1887
C 1.2197 -1.5429 1.6979
C 0.7495 2.4413 -0.3346
H 2.1993 0.1966 -0.1425
C 1.8198 -2.4496 -0.5637
H -0.5200 0.2154 -2.5433
C 0.5124 1.2001 -0.9333
C 0.5417 -0.3344 1.0543
N -0.8952 -0.5352 0.9262
C 1.1970 -2.7660 0.7910
H 0.7333 -1.7443 2.6511
C 0.1596 3.5984 -0.8226
H 2.8770 -2.2008 -0.4290
H 0.6900 0.5296 1.7056
H -1.1439 4.4383 -2.3124
H 2.2569 -1.2685 1.9128
H 1.7797 -3.3222 -1.2169
H 0.1632 -3.0907 0.6464
H 0.0741 -1.5655 -1.4308
H 1.7244 -3.5918 1.2694
H -3.7503 -0.6914 2.5141

Rotational constants (GHz): 0.680, 0.422, 0.317

CC(=O)N[C@H]1CCCC[C@@H]1c1ccccc1, C14H19NO

35
CC(=O)N[C@H]1CCCC[C@@H]1c1ccccc1 C14H19NO
H 0.5998 0.9503 -4.6732
C -0.9205 -1.8999 0.3458
H -0.9029 0.9718 -3.7264
O 2.0114 -0.1652 -2.7228
C 1.7242 1.1586 2.5111
C -1.1905 -0.5590 0.6303
C -0.0748 0.4238 0.8871
H -0.6745 0.8958 -1.5110
H -2.7459 0.8877 0.9115
C -3.2792 -2.3792 0.1907
C 2.7337 1.2106 1.3705
H -4.0822 -3.0819 0.0207
C 0.9640 0.4490 -0.2360
C 0.8794 0.2871 -2.6759
C 2.0389 1.4939 0.0446
H 1.5643 2.4796 0.0746
H -0.1228 0.1473 3.0209
H -1.7263 -3.8347 -0.0946
C 0.0241 0.4329 -3.9103
C -1.9541 -2.8015 0.1274
H -0.2094 -0.5617 -4.2852
H 2.7500 1.4920 -0.7803
C -3.5608 -1.0488 0.4721
C 0.6223 0.1453 2.2238
H 1.4538 -0.5274 -0.3004
H 0.1045 -2.2421 0.2869
H 2.2194 0.9114 3.4511
H 3.4912 1.9700 1.5664
H 1.0475 -0.8623 2.1915
C -2.5211 -0.1482 0.6889
H 1.2759 2.1485 2.6393
H 3.2566 0.2521 1.3037
H -0.5185 1.4257 0.9438
N 0.3086 0.6884 -1.5102
H -4.5861 -0.7100 0.5237

Rotational constants (GHz): 0.619, 0.441, 0.296

C#CCNC(=O)[C@H](S)CC, C7H11NOS

21
C#CCNC(=O)[C@H](S)CC C7H11NOS
H 1.5295 -3.4374 0.3745
H 0.9114 -2.6129 -1.8971
C -0.6282 -0.0890 -0.1461
H -1.9833 2.0790 0.8422
C -0.3124 3.1197 1.5773
C 0.1550 -0.7188 -1.2854
N -0.2021 1.1290 0.2632
C -0.9865 1.8712 1.2354
H -1.9071 -1.0257 -2.3688
H 1.0912 -0.1781 -1.4413
C 1.3193 -2.3814 0.2150
O -1.5795 -0.6511 0.3695
H 2.2730 -1.8647 0.1004
H -1.1185 1.2541 2.1228
H -0.5164 -2.6955 -0.8728
C 0.2499 4.1523 1.8368
H 0.8298 -2.0002 1.1108
H 0.7396 5.0636 2.0754
H 0.4814 1.6274 -0.2780
S -0.7847 -0.4529 -2.8217
C 0.4385 -2.1885 -1.0121

Rotational constants (GHz): 1.718, 0.579, 0.505

CCc1cccc(C(=O)Cc2ccccc2N)c1, C16H17NO

35
CCc1cccc(C(=O)Cc2ccccc2N)c1 C16H17NO
H -3.8991 -3.0804 0.0074
H 0.9684 4.3795 -1.2513
C 0.2575 -0.4429 2.1951
H 1.6111 -0.3715 -0.0852
C 1.4619 0.6703 -0.3320
H 2.1771 2.8725 -2.7898
N -2.4203 -0.1962 3.2053
C 0.5952 2.8545 0.2042
H -1.6065 -3.4126 -0.8984
C 1.6455 -0.5711 -3.3423
C -2.2052 -0.9952 2.0887
H -1.8209 0.6135 3.2864
C -0.9089 -1.1765 1.5742
C 2.6538 0.2066 -2.4974
H 0.0606 3.4945 0.8905
C 0.2025 1.0316 1.8341
C 1.7835 2.4879 -1.8572
H 0.9832 -1.1604 -2.7080
H 2.1512 -1.2463 -4.0313
C -3.2676 -1.6961 1.5071
C 1.9713 1.1450 -1.5404
H -4.2650 -1.5577 1.9049
C -1.7787 -2.7394 -0.0717
H 0.2039 -0.5038 3.2825
C -3.0592 -2.5550 0.4398
H 3.3183 0.7753 -3.1492
H 1.0257 0.1111 -3.9231
H 3.2787 -0.4921 -1.9387
C 0.7731 1.5096 0.5419
C 1.1020 3.3393 -0.9900
H 1.1922 -0.8938 1.8699
H -3.3870 0.0305 3.3651
H 0.2814 -2.1974 0.1221
O -0.3586 1.8146 2.5836
C -0.7210 -2.0477 0.5031

Rotational constants (GHz): 0.627, 0.295, 0.224